## Geometry (calculated, gas phase, Å, at the energy minimum)

### C=CS[C@@H](C=C)[N+](=O)[O-], C5H7NO2S

16
C=CS[C@@H](C=C)[N+](=O)[O-]
S -0.803 0.553 0.918
H -0.906 -2.945 -1.034
C -0.130 -0.426 -0.437
C 0.895 2.007 2.438
H -1.810 -0.109 -1.815
H 0.221 2.844 2.323
C 0.667 0.843 1.831
H 1.347 0.006 1.925
H 1.762 2.132 3.069
H 0.461 -1.251 -0.050
N 0.861 0.423 -1.211
H -2.304 -2.491 -2.154
C -1.231 -0.884 -1.332
O 2.041 0.219 -0.973
C -1.492 -2.175 -1.517
O 0.420 1.254 -1.983

Rotational constants (GHz): 1.963, 1.075, 0.824

### c1cc(CN[C@@H]2CCCOCC2)on1, C10H16N2O2

30
c1cc(CN[C@@H]2CCCOCC2)on1
C 0.599 -1.368 1.880
C 0.711 0.903 -1.946
H 1.471 0.166 0.653
C 0.664 2.288 -1.382
C 0.138 -2.815 1.748
H 1.105 5.120 0.125
H -1.238 0.382 -1.906
C 0.754 -0.649 0.542
C 1.498 3.015 -0.597
C -0.536 -0.081 -0.058
C -1.570 -2.439 0.137
N -0.372 0.030 -1.513
O -0.438 3.007 -1.662
H 2.453 2.722 -0.202
H -2.543 -0.639 -0.518
C -1.777 -0.932 0.205
N -0.341 4.256 -1.049
H -0.823 -2.698 -0.622
H -2.185 -0.706 1.191
H 0.779 -3.324 1.016
H -0.076 -0.826 2.546
H -2.505 -2.928 -0.132
H 1.572 -1.396 2.374
H 0.248 -3.325 2.704
H 0.677 0.961 -3.034
H 1.185 -1.347 -0.182
C 0.808 4.244 -0.428
H 1.669 0.463 -1.677
H -0.711 0.907 0.392
O -1.216 -2.989 1.394

Rotational constants (GHz): 1.658, 0.337, 0.317

### COC/C=C/c1cccc(C(N)=O)c1, C11H13NO2

27
COC/C=C/c1cccc(C(N)=O)c1
H -4.836 1.734 2.556
C -3.260 -0.058 0.356
C 1.469 1.384 0.698
H -5.361 1.390 0.893
H -3.656 -1.041 0.647
O 2.127 -2.358 -2.542
H -5.220 0.067 2.073
H 0.466 -1.354 -1.034
C 2.817 1.364 0.360
H 4.529 -2.806 -2.356
H -1.093 1.214 1.336
H -3.838 0.266 -0.522
C 0.586 0.422 0.199
H 4.356 0.379 -0.756
H 1.089 2.162 1.346
C 3.313 0.368 -0.470
O -3.425 0.860 1.406
C -4.783 1.015 1.744
C 1.100 -0.577 -0.631
C 2.449 -0.613 -0.960
N 4.247 -1.977 -1.863
H 4.816 -1.685 -1.091
C -1.822 -0.185 -0.017
H 3.479 2.131 0.738
C -0.835 0.508 0.556
C 2.904 -1.727 -1.851
H -1.617 -0.886 -0.817

Rotational constants (GHz): 1.579, 0.273, 0.234

### COC/C=C\c1cccc(C(N)=O)c1, C11H13NO2

27
COC/C=C\c1cccc(C(N)=O)c1
O -0.564 -1.966 -1.195
C 0.617 3.033 0.532
C 0.661 1.958 -0.354
H -0.936 -4.001 -1.306
C 0.100 0.437 1.450
H -0.148 1.354 3.376
H -1.813 -0.717 -0.239
C 0.974 2.241 -1.791
C -1.452 -1.734 -0.104
N 0.789 1.211 -2.662
C 0.332 2.809 1.873
H 0.819 4.024 0.153
H 0.512 -0.182 -0.544
H 0.116 -1.132 2.953
C -0.100 -3.299 -1.237
C -0.836 -1.886 1.261
H 0.289 0.379 -2.409
H -2.303 -2.417 -0.193
H 0.497 -3.543 -0.354
C -0.197 -0.917 1.937
C 0.420 0.670 0.112
H -0.973 -2.837 1.761
O 1.379 3.330 -2.156
H 0.306 3.639 2.564
H 0.520 -3.394 -2.123
H 0.912 1.420 -3.635
C 0.078 1.521 2.331

Rotational constants (GHz): 0.926, 0.517, 0.344

### C=CCC(=O)C[C@@H](O)c1ccc(N)cc1, C12H15NO2

30
C=CCC(=O)C[C@@H](O)c1ccc(N)cc1
C -0.905 -1.694 -0.247
C 0.044 -1.030 -1.021
H -1.540 -3.548 0.625
C 0.408 1.220 -0.016
H 0.777 4.508 0.870
C 0.390 3.524 1.132
C -1.327 3.072 2.899
H -1.123 0.705 -1.419
C 1.113 -1.762 -1.528
H -1.754 -1.148 0.148
H -2.328 3.174 3.290
H 1.464 0.991 0.163
C 1.232 -3.121 -1.266
C 0.278 2.717 -0.147
C 0.283 -3.782 -0.486
H -0.619 2.498 3.482
C -0.975 3.641 1.747
H 0.957 -5.656 -0.861
H 0.577 1.759 -2.486
C -0.791 -3.050 0.023
H -0.431 -5.604 0.043
C -0.070 0.454 -1.248
O 0.698 0.808 -2.382
H 2.070 -3.676 -1.669
N 0.434 -5.138 -0.174
H 1.845 -1.263 -2.146
H -0.135 0.900 0.876
H -1.703 4.209 1.180
H 1.071 3.033 1.828
O 0.060 3.262 -1.211

Rotational constants (GHz): 1.174, 0.271, 0.233

### CCc1cccc(C)c1, C9H12

21
CCc1cccc(C)c1
H -0.839 1.002 2.642
H -0.985 -1.368 2.025
C 0.585 0.455 -0.349
C 1.110 -0.565 -1.140
H -0.096 2.171 1.567
C 0.864 -1.886 -0.770
H 0.781 1.487 -0.620
C 0.109 -2.173 0.362
H -2.564 2.524 1.684
H -2.831 0.870 1.122
C -2.145 1.716 1.085
C 1.908 -0.247 -2.373
H -2.086 2.051 0.051
C -0.407 -1.142 1.138
H 1.258 -0.174 -3.246
C -0.174 0.187 0.790
H -0.069 -3.201 0.644
H 2.644 -1.024 -2.574
H 2.430 0.702 -2.269
H 1.272 -2.693 -1.366
C -0.765 1.309 1.598

Rotational constants (GHz): 2.889, 1.156, 0.890